# Reaction energies (calculated, gas phase, 298.15 K, ±0.6 kcal/mol)

| reaction | type | reaction enthalpy (kcal/mol) | Gibbs energy of reaction (kcal/mol) |
| --- | --- | --- | --- |
| CCC(=N)C(N)=O + C (methane) ⇌ CC (ethane) + CC(=N)C(N)=O | exchange of groups with methane | 2.8 | 1.8 |
| CCC(=N)C(N)=O + O (water) ⇌ CCC(=N)C(=O)O + N (ammonia) | hydrolysis of the C(=O)-N bond | 3.3 | 3.9 |
| CCC(=N)C(N)=O + C (methane) ⇌ CCC(C)=N + NC=O (formamide) | exchange of groups with methane | 9.3 | 6.5 |
| CCC(=N)C(N)=O + [H][H] (hydrogen) ⇌ CCC(N)C(N)=O | hydrogenation of the C=N bond | -20.1 | -11.2 |
| CCC(=N)C(N)=O + ClCl (chlorine) ⇌ N=C(CCCl)C(N)=O + Cl (hydrogen chloride) | chlorination of a saturated carbon | -28.0 | -27.4 |
| CCC(=N)C(N)=O + ClCl (chlorine) ⇌ CC(Cl)C(=N)C(N)=O + Cl (hydrogen chloride) | chlorination of a saturated carbon | -29.7 | -28.7 |
| CCC(C)=N + C (methane) ⇌ CC (ethane) + CC(C)=N | exchange of groups with methane | 2.6 | 1.8 |
| CCC(C)=N + [H][H] (hydrogen) ⇌ CCC(C)N | hydrogenation of the C=N bond | -19.7 | -10.5 |
| CCC(C)=N + ClCl (chlorine) ⇌ CCC(=N)CCl + Cl (hydrogen chloride) | chlorination of a saturated carbon | -26.2 | -25.7 |
| CCC(C)=N + ClCl (chlorine) ⇌ CC(=N)C(C)Cl + Cl (hydrogen chloride) | chlorination of a saturated carbon | -29.4 | -28.6 |
| CCCC(=N)CC#N + [H][H] (hydrogen) ⇌ CCCC(N)CC#N | hydrogenation of the C=N bond | -22.7 | -14.0 |
| CCCC(=N)CC#N + ClCl (chlorine) ⇌ CC(Cl)CC(=N)CC#N + Cl (hydrogen chloride) | chlorination of a saturated carbon | -30.4 | -29.7 |
| CCCC(=N)CC#N + C (methane) ⇌ CC (ethane) + CCC(=N)CC#N | exchange of groups with methane | 3.1 | 2.0 |
| CCCC(=N)CC#N + O (water) ⇌ CCCC(=N)CC(N)=O | addition of water to the C≡N bond | -20.2 | -8.5 |
| CCCC(=N)CC#N + ClCl (chlorine) ⇌ CCCC(=N)C(Cl)C#N + Cl (hydrogen chloride) | chlorination of a saturated carbon | -22.0 | -21.8 |
| CCCC(=N)CC#N + C (methane) ⇌ C#N (hydrogen cyanide) + CCCC(=N)CC | exchange of groups with methane | 8.9 | 7.9 |
| CCCC(=N)CCl + O (water) ⇌ CCCC(=N)CO + Cl (hydrogen chloride) | exchange of chlorine for hydroxyl | 2.7 | 3.8 |
| CCCC(=N)CCl + C (methane) ⇌ CC (ethane) + CCC(=N)CCl | exchange of groups with methane | 2.9 | 2.0 |
| CCCC(=N)CCl + [H][H] (hydrogen) ⇌ CCCC(N)CCl | hydrogenation of the C=N bond | -22.7 | -13.6 |
| CCCC(=N)CCl + ClCl (chlorine) ⇌ CCC(Cl)C(=N)CCl + Cl (hydrogen chloride) | chlorination of a saturated carbon | -29.6 | -28.2 |
| CCCC(=N)CCl + ClCl (chlorine) ⇌ N=C(CCl)CCCCl + Cl (hydrogen chloride) | chlorination of a saturated carbon | -30.6 | -29.4 |
| CCCC(=N)OC + [H][H] (hydrogen) ⇌ CCCC(N)OC | hydrogenation of the C=N bond | -12.7 | -4.4 |
| CCCC(=N)OC + C (methane) ⇌ CC (ethane) + CCC(=N)OC | exchange of groups with methane | 3.0 | 2.0 |
| CCCC(=N)OC + ClCl (chlorine) ⇌ COC(=N)CCCCl + Cl (hydrogen chloride) | chlorination of a saturated carbon | -29.4 | -28.6 |
| CCCC(=N)OC + ClCl (chlorine) ⇌ CCCC(=N)OCCl + Cl (hydrogen chloride) | chlorination of a saturated carbon | -28.0 | -27.6 |
| CCCC(=N)OC + C (methane) ⇌ CCCC (butane) + COC=N | exchange of groups with methane | 8.2 | 6.7 |
| CN(C)CC(=N)C(N)=O + ClCl (chlorine) ⇌ CN(CCl)CC(=N)C(N)=O + Cl (hydrogen chloride) | chlorination of a saturated carbon | -33.4 | -33.0 |
| CN(C)CC(=N)C(N)=O + C (methane) ⇌ CC(N)=O (acetamide) + CN(C)CC=N | exchange of groups with methane | 9.8 | 6.5 |
| CN(C)CC(=N)C(N)=O + O (water) ⇌ CN(C)CC(=N)C(=O)O + N (ammonia) | hydrolysis of the C(=O)-N bond | 3.4 | 4.2 |
| CN(C)CC(=N)C(N)=O + [H][H] (hydrogen) ⇌ CN(C)CC(N)C(N)=O | hydrogenation of the C=N bond | -21.3 | -12.6 |
| CN(C)CC(=N)C(N)=O + ClCl (chlorine) ⇌ CN(C)C(Cl)C(=N)C(N)=O + Cl (hydrogen chloride) | chlorination of a saturated carbon | -31.6 | -31.0 |
| CN(C)CC(=N)C(N)=O + C (methane) ⇌ CCN(C)C + N=CC(N)=O | exchange of groups with methane | 10.2 | 7.9 |